Computed reaction enthalpies from bond strengths (gas phase, 298.15 K, bond dissociation enthalpies in kJ/mol, ±2 kJ/mol)

CCC=CSC + O -> CSC=CCO + C: ΔH 41.2 kJ/mol
  broken: C-C in CCC=CSC 300.6, O-H in O 496.4
  formed: C-O in CSC=CCO 317.8, C-H in C 438.0

CN(C)C=CC(=O)O + Cl -> CN(C=CC(=O)O)CCl + [H][H]: ΔH 53.7 kJ/mol
  broken: C-H in CN(C)C=CC(=O)O 381.3, Cl-H in Cl 431.1
  formed: C-Cl in CN(C=CC(=O)O)CCl 323.3, H-H in [H][H] 435.4

CN(C)C=CC(F)F + N -> NC=CC(F)F + CNC: ΔH 30.4 kJ/mol
  broken: C-N in CN(C)C=CC(F)F 413.4, N-H in N 448.6
  formed: C-N in NC=CC(F)F 439.0, N-H in CNC 392.6

CN(C)C=CC(N)=O + CCl -> C + CN(C=CC(N)=O)CCl: ΔH -32.9 kJ/mol
  broken: H-C in CN(C)C=CC(N)=O 380.9, C-Cl in CCl 349.7
  formed: H-C in C 438.0, C-Cl in CN(C=CC(N)=O)CCl 325.5

CN(C)C=CC1CCC1 + [H][H] -> C1CCC1 + C=CN(C)C: ΔH -23.6 kJ/mol
  broken: C-C in CN(C)C=CC1CCC1 429.7, H-H in [H][H] 435.4
  formed: C-H in C1CCC1 417.6, C-H in C=CN(C)C 471.1